Computed bond dissociation enthalpies of CC(C)Nc1nnsn1 (isolated molecules, 298.15 K, from a machine-learned potential, ±0.5 kcal/mol)

bond: radicals formed; bond dissociation enthalpy (kcal/mol)
C-C: methyl radical ([CH3]) + C[CH]Nc1nnsn1; 83.1
C-N: isopropyl radical (C[CH]C) + [NH]c1nnsn1; 82.7
C-N: CC(C)[NH] + [c]1nnsn1; 112.6
C-H: [CH2]C(C)Nc1nnsn1 + hydrogen atom ([H]); 102.4
C-H: C[C](C)Nc1nnsn1 + hydrogen atom ([H]); 93.8
N-H: CC(C)[N]c1nnsn1 + hydrogen atom ([H]); 96.1